# Isomers, computed (isolated molecules, 298.15 K, ±1.1 kJ/mol)

## C4H4O

| isomer | enthalpy above the lowest of these (kJ/mol) |
| --- | --- |
| furan, c1ccoc1 | 0.0 |
| C=CC=C=O | 61.0 |
| C=C=CC=O | 106.5 |
| acetylacetylene, C#CC(C)=O | 112.1 |
| CC#CC=O | 120.1 |
| C#CCC=O | 129.7 |
| C#C/C=C\O | 134.6 |
| C#C[C@@H]1CO1 | 231.0 |

## C15H11NO2

| isomer | enthalpy above the lowest of these (kJ/mol) |
| --- | --- |
| N#Cc1ccc([C@@H]2O[C@H]2Oc2ccccc2)cc1 | 0.0 |
| N#Cc1ccc([C@@H]2O[C@@H]2Oc2ccccc2)cc1 | 0.9 |

## C12H11NO3

| isomer | enthalpy above the lowest of these (kJ/mol) |
| --- | --- |
| O=[N+]([O-])c1ccc([C@@H]2[C@@H]3[C@H]2[C@H]3[C@@H]2CO2)cc1 | 0.0 |
| O=[N+]([O-])c1ccc([C@@H]2[C@@H]3[C@H]2[C@@H]3[C@@H]2CO2)cc1 | 12.1 |